**Computed electron affinities of radicals (isolated molecules, 298.15 K, machine-learned potential, ±3 kJ/mol)**

radical: anion, electron affinity (kJ/mol)
- [O]B(O)C=COC(F)(F)F: [O-]B(O)C=COC(F)(F)F, 337.5
- [CH2]C(=O)Nc1ccc2ccc(C(C)=O)nc2c1: [CH2-]C(=O)Nc1ccc2ccc(C(C)=O)nc2c1, 225.2
- CC(=O)[N]c1ccc2ccc(C(C)=O)nc2c1: CC(=O)[N-]c1ccc2ccc(C(C)=O)nc2c1, 296.9
- [CH2]C(=O)c1ccc2ccc(NC(C)=O)cc2n1: [CH2-]C(=O)c1ccc2ccc(NC(C)=O)cc2n1, 210.1
- CCC1CCC([NH])CC1: CCC1CCC([NH-])CC1, 82.8
- [S]c1ccncc1Cl: [S-]c1ccncc1Cl, 299.1
- [CH2]C(=O)Nc1ccc2ccc(Cl)nc2c1: [CH2-]C(=O)Nc1ccc2ccc(Cl)nc2c1, 223.2
- CC(=O)[N]c1ccc2ccc(Cl)nc2c1: CC(=O)[N-]c1ccc2ccc(Cl)nc2c1, 295.4